## Calculated conformers (isolated molecules, atoms numbered as in the SMILES, hydrogens last, from a machine-learned potential, ±0.1 kcal/mol)

### OC/C=C/S

conformer,shape,ΔE (kcal/mol)
1,H6-O1-C2-C3 55°; O1-C2-C3-C4 -119°; C3-C4-S5-H11 0°,0.00
2,H6-O1-C2-C3 54°; O1-C2-C3-C4 -121°; C3-C4-S5-H11 -160°,0.29
3,H6-O1-C2-C3 66°; O1-C2-C3-C4 7°; C3-C4-S5-H11 -174°,0.91
4,H6-O1-C2-C3 180°; O1-C2-C3-C4 0°; C3-C4-S5-H11 1°,1.02
5,H6-O1-C2-C3 -179°; O1-C2-C3-C4 1°; C3-C4-S5-H11 -180°,1.18

### c1cc(CN[C@H]2CNc3cnccc32)c2ccsc2c1

conformer,shape,ΔE (kcal/mol)
1,C2-C3-C4-N5 -124°; C3-C4-N5-C6 61°; C4-N5-C6-C7 65°,0.00
2,C2-C3-C4-N5 109°; C3-C4-N5-C6 -57°; C4-N5-C6-C7 77°,0.12
3,C2-C3-C4-N5 -111°; C3-C4-N5-C6 58°; C4-N5-C6-C7 154°,0.38
4,C2-C3-C4-N5 -110°; C3-C4-N5-C6 -176°; C4-N5-C6-C7 -50°,0.53
5,C2-C3-C4-N5 116°; C3-C4-N5-C6 180°; C4-N5-C6-C7 68°,0.86

### COCC(CC(C)=O)(OC)OC

conformer,shape,ΔE (kcal/mol)
1,C1-O2-C3-C4 166°; O2-C3-C4-C5 -53°; C3-C4-C5-C6 -65°; C4-C5-C6-C7 -104°; C3-C4-O9-C10 -178°,0.00
2,C1-O2-C3-C4 -152°; O2-C3-C4-C5 66°; C3-C4-C5-C6 -49°; C4-C5-C6-C7 -72°; C3-C4-O9-C10 63°,0.42
3,C1-O2-C3-C4 156°; O2-C3-C4-C5 -73°; C3-C4-C5-C6 43°; C4-C5-C6-C7 82°; C3-C4-O9-C10 54°,1.30
4,C1-O2-C3-C4 -175°; O2-C3-C4-C5 -48°; C3-C4-C5-C6 -149°; C4-C5-C6-C7 90°; C3-C4-O9-C10 -177°,1.47
5,C1-O2-C3-C4 -176°; O2-C3-C4-C5 178°; C3-C4-C5-C6 -57°; C4-C5-C6-C7 -81°; C3-C4-O9-C10 61°,2.17

### C/C(=C/N)Cc1ccccc1

conformer,shape,ΔE (kcal/mol)
1,C2-C3-N4-H16 20°; C1-C2-C5-C6 -75°; C2-C5-C6-C7 128°,0.00
2,C2-C3-N4-H16 29°; C1-C2-C5-C6 79°; C2-C5-C6-C7 35°,0.30
3,C2-C3-N4-H16 30°; C1-C2-C5-C6 116°; C2-C5-C6-C7 -41°,0.31